## Interaction energies, computed (gas phase, molecules kept rigid in the shapes that they have in contact, zero with the same shapes far apart, from a machine-learned potential, ±0.1 kcal/mol)

### C#N and OCCO, H···O

{"distance_angstrom": 1.58, "interaction_energy_kcal_per_mol": -2.5}
{"distance_angstrom": 1.78, "interaction_energy_kcal_per_mol": -5.7}
{"distance_angstrom": 1.98, "interaction_energy_kcal_per_mol": -6.3}
{"distance_angstrom": 2.18, "interaction_energy_kcal_per_mol": -6.0}
{"distance_angstrom": 2.38, "interaction_energy_kcal_per_mol": -5.3}
{"distance_angstrom": 2.68, "interaction_energy_kcal_per_mol": -4.1}
{"distance_angstrom": 2.98, "interaction_energy_kcal_per_mol": -3.2}
{"distance_angstrom": 3.48, "interaction_energy_kcal_per_mol": -2.1}
{"distance_angstrom": 3.98, "interaction_energy_kcal_per_mol": -1.5}
{"distance_angstrom": 4.98, "interaction_energy_kcal_per_mol": -0.8}
{"distance_angstrom": 5.98, "interaction_energy_kcal_per_mol": -0.5}
{"distance_angstrom": 7.98, "interaction_energy_kcal_per_mol": -0.2}

### NC(=O)NBr and COC=O, H···O

{"distance_angstrom": 1.48, "interaction_energy_kcal_per_mol": -2.7}
{"distance_angstrom": 1.68, "interaction_energy_kcal_per_mol": -8.3}
{"distance_angstrom": 1.88, "interaction_energy_kcal_per_mol": -9.5}
{"distance_angstrom": 2.08, "interaction_energy_kcal_per_mol": -8.8}
{"distance_angstrom": 2.28, "interaction_energy_kcal_per_mol": -7.6}
{"distance_angstrom": 2.58, "interaction_energy_kcal_per_mol": -5.7}
{"distance_angstrom": 2.88, "interaction_energy_kcal_per_mol": -4.1}
{"distance_angstrom": 3.38, "interaction_energy_kcal_per_mol": -2.4}
{"distance_angstrom": 3.88, "interaction_energy_kcal_per_mol": -1.5}
{"distance_angstrom": 4.88, "interaction_energy_kcal_per_mol": -0.6}
{"distance_angstrom": 5.88, "interaction_energy_kcal_per_mol": -0.3}
{"distance_angstrom": 7.88, "interaction_energy_kcal_per_mol": -0.1}